Deprotonation enthalpies (calculated, isolated molecules, 298.15 K, from a machine-learned potential, ±0.02 eV)

**CCNC(=O)OCS**

ion formed: atom; deprotonation enthalpy (eV)
CCNC(=O)OC[S-]: S; 14.745
CC[N-]C(=O)OCS: N; 15.379

**CC(=O)c1nccc(-c2ccccc2)n1**

[CH2-]C(=O)c1nccc(-c2ccccc2)n1: C; 15.691

**CCC(C#N)NC(=O)c1ccccc1**

CCC(C#N)[N-]C(=O)c1ccccc1: N; 14.678
CC[C-](C#N)NC(=O)c1ccccc1: C; 15.641

**C#CCC(O)CC=C**

C#CCC([O-])CC=C: O; 15.887
[C-]#CCC(O)CC=C: C; 16.112